Conformers, computed (isolated molecules, atoms numbered as in the SMILES, hydrogens last, machine-learned potential, ±0.1 kcal/mol):

CNc1cnnn1B(O)O:

| conformer | shape | energy above the lowest (kcal/mol) |
| --- | --- | --- |
| 1 | C1-N2-C3-C4 17°; N6-N7-B8-O9 3°; N7-B8-O9-H16 0°; N7-B8-O10-H17 180°; hydrogen bond N2-H···O10 2.20 Å; hydrogen bond O9-H···N6 2.26 Å | 0.00 |
| 2 | C1-N2-C3-C4 87°; N6-N7-B8-O9 -7°; N7-B8-O9-H16 1°; N7-B8-O10-H17 -4° | 3.43 |
| 3 | C1-N2-C3-C4 116°; N6-N7-B8-O9 -2°; N7-B8-O9-H16 1°; N7-B8-O10-H17 -178°; hydrogen bond O9-H···N6 2.16 Å | 4.93 |

CC(=O)O[C@H]1CCCC[C@H]1N:

| conformer | shape | energy above the lowest (kcal/mol) |
| --- | --- | --- |
| 1 | C1-C2-O4-C5 -180°; C2-O4-C5-C6 83°; C9-C10-N11-H25 -177°; O4 on C5 axial; N11 on C10 equatorial | 0.00 |
| 2 | C1-C2-O4-C5 178°; C2-O4-C5-C6 135°; C9-C10-N11-H25 172°; O4 on C5 axial; N11 on C10 equatorial | 0.35 |
| 3 | C1-C2-O4-C5 -179°; C2-O4-C5-C6 152°; C9-C10-N11-H25 -66°; O4 on C5 equatorial; N11 on C10 axial | 0.39 |
| 4 | C1-C2-O4-C5 177°; C2-O4-C5-C6 163°; C9-C10-N11-H25 50°; O4 on C5 equatorial; N11 on C10 axial | 2.27 |
| 5 | C1-C2-O4-C5 -180°; C2-O4-C5-C6 82°; C9-C10-N11-H25 49°; O4 on C5 equatorial; N11 on C10 axial | 3.10 |

FC(F)(F)Oc1cnon1:

| conformer | shape | energy above the lowest (kcal/mol) |
| --- | --- | --- |
| 1 | F1-C2-O5-C6 180°; C2-O5-C6-C7 180° | 0.00 |
| 2 | F1-C2-O5-C6 -180°; C2-O5-C6-C7 -1° | 0.40 |